Calculated conformers of OCc1csc(S)n1 (isolated molecules, atoms numbered as in the SMILES, hydrogens last, machine-learned potential, ±0.1 kcal/mol)

| conformer | shape | ΔE (kcal/mol) |
| --- | --- | --- |
| 1 | H9-O1-C2-C3 -49°; O1-C2-C3-C4 -125°; S5-C6-S7-H13 -177° | 0.00 |
| 2 | H9-O1-C2-C3 -48°; O1-C2-C3-C4 -127°; S5-C6-S7-H13 -1° | 0.23 |
| 3 | H9-O1-C2-C3 -179°; O1-C2-C3-C4 0°; S5-C6-S7-H13 180° | 0.73 |
| 4 | H9-O1-C2-C3 -180°; O1-C2-C3-C4 0°; S5-C6-S7-H13 1° | 0.99 |

13
OCc1csc(S)n1 conformer 1, 0.00 kcal/mol
O 0.7589 0.5269 2.2695
C 0.0250 -0.5372 1.6943
C -0.3715 -0.2287 0.2861
C -1.6208 -0.2533 -0.2466
S -1.5627 0.1804 -1.9091
C 0.1488 0.3796 -1.7651
S 1.0919 0.8752 -3.1520
N 0.6354 0.1351 -0.5853
H 1.4434 0.7618 1.6369
H 0.6126 -1.4601 1.7068
H -0.8585 -0.6866 2.3102
H -2.5518 -0.4851 0.2410
H 2.2493 0.7921 -2.4867

13
OCc1csc(S)n1 conformer 2, 0.23 kcal/mol
O -0.2024 1.8392 1.8261
C 0.7938 1.4730 0.8914
C 0.4353 0.2077 0.1797
C 1.1901 -0.9157 0.0566
S 0.3409 -2.0979 -0.8586
C -0.9815 -0.9935 -1.0021
S -2.4655 -1.3600 -1.8514
N -0.8033 0.1560 -0.4256
H -1.0457 1.7752 1.3686
H 0.9415 2.2680 0.1543
H 1.7212 1.3437 1.4445
H 2.1720 -1.1092 0.4522
H -2.0963 -2.5865 -2.2358

13
OCc1csc(S)n1 conformer 3, 0.73 kcal/mol
O 0.8916 -2.0372 -1.2783
C 0.9545 -1.3160 -0.0614
C 0.0348 -0.1465 -0.1640
C -0.7256 0.1788 -1.2406
S -1.6259 1.6040 -0.9047
C -0.9079 1.6538 0.6667
S -1.3272 2.9315 1.7870
N -0.0690 0.6945 0.9227
H 1.4721 -2.7952 -1.2085
H 0.6471 -1.9339 0.7865
H 1.9668 -0.9535 0.1367
H -0.7952 -0.3374 -2.1810
H -0.5161 2.4571 2.7389

13
OCc1csc(S)n1 conformer 4, 0.99 kcal/mol
O 0.9034 -0.9992 2.2449
C 0.1169 -1.3536 1.1221
C 0.0484 -0.1769 0.2086
C 0.6328 1.0314 0.4174
S 0.2831 2.0773 -0.9011
C -0.6261 0.8039 -1.6354
S -1.4487 0.9515 -3.1727
N -0.6682 -0.3044 -0.9605
H 0.9532 -1.7574 2.8273
H -0.8989 -1.6313 1.4161
H 0.5513 -2.1968 0.5786
H 1.2307 1.3396 1.2559
H -1.0778 2.2160 -3.4012